## Geometry of COC[C@H](NC(C)=O)c1cccc(O[C@H]2[C@H](F)[C@@H]2Cl)c1F, C14H16ClF2NO3, calculated (gas phase, Å, at the energy minimum)

Rotational constants (GHz): 0.463, 0.130, 0.125

37
COC[C@H](NC(C)=O)c1cccc(O[C@H]2[C@H](F)[C@@H]2Cl)c1F
C -0.5962 -4.0347 -1.4092
O -0.0914 -2.7306 -1.2303
C -0.3108 -1.9261 -2.3636
C 0.2945 -0.5571 -2.1074
N 1.7102 -0.6942 -1.8565
C 2.5930 0.2472 -2.2863
C 4.0182 0.0507 -1.8336
O 2.2612 1.1808 -2.9967
C -0.4533 0.2017 -1.0290
C -1.4670 1.0906 -1.3991
C -2.1931 1.7851 -0.4474
C -1.9227 1.6204 0.9098
C -0.9176 0.7458 1.2974
O -0.5507 0.4968 2.5909
C -1.2503 1.2042 3.5596
C -0.4957 1.5542 4.7883
F -1.1514 1.4756 5.9696
C -0.8798 2.6410 3.8226
Cl -2.1423 3.7628 4.2384
C -0.2015 0.0475 0.3230
F 0.7620 -0.7786 0.7554
H -1.6756 -4.0171 -1.5845
H -0.3897 -4.5886 -0.4987
H -0.1105 -4.5312 -2.2543
H 0.1681 -2.3708 -3.2439
H -1.3843 -1.8237 -2.5615
H 0.2071 0.0265 -3.0239
H 1.9936 -1.3629 -1.1628
H 4.1735 -0.8929 -1.3157
H 4.6675 0.1011 -2.7035
H 4.2841 0.8714 -1.1704
H -1.6662 1.2428 -2.4514
H -2.9669 2.4741 -0.7525
H -2.4802 2.1779 1.6476
H -2.2961 0.9493 3.6902
H 0.5486 1.2872 4.8591
H -0.0880 3.0738 3.2304